# Conformers (computed, isolated molecules, atoms numbered as in the SMILES, hydrogens last, from a machine-learned potential, ±0.4 kJ/mol)

## NCC1=C[C@@H]1c1ccncc1

conformer: shape | relative energy (kJ/mol)
- 1: H12-N1-C2-C3 -59°; N1-C2-C3-C4 -1°; C4-C5-C6-C7 -23° | 0.00
- 2: H12-N1-C2-C3 59°; N1-C2-C3-C4 127°; C4-C5-C6-C7 158° | 1.18
- 3: H12-N1-C2-C3 56°; N1-C2-C3-C4 -131°; C4-C5-C6-C7 152° | 1.79
- 4: H12-N1-C2-C3 56°; N1-C2-C3-C4 125°; C4-C5-C6-C7 -38° | 5.62
- 5: H12-N1-C2-C3 178°; N1-C2-C3-C4 138°; C4-C5-C6-C7 -125° | 16.81

## CC(C)COC(=O)CF

- 1: C1-C2-C4-O5 -175°; C2-C4-O5-C6 -178°; C4-O5-C6-O7 0°; O5-C6-C8-F9 -2° | 0.00
- 2: C1-C2-C4-O5 -178°; C2-C4-O5-C6 84°; C4-O5-C6-O7 1°; O5-C6-C8-F9 -180° | 0.06
- 3: C1-C2-C4-O5 -175°; C2-C4-O5-C6 -179°; C4-O5-C6-O7 0°; O5-C6-C8-F9 180° | 0.43
- 4: C1-C2-C4-O5 -62°; C2-C4-O5-C6 180°; C4-O5-C6-O7 0°; O5-C6-C8-F9 0° | 0.86
- 5: C1-C2-C4-O5 -63°; C2-C4-O5-C6 180°; C4-O5-C6-O7 0°; O5-C6-C8-F9 -180° | 1.73

## N#Cc1ccc(-c2nccc(CC(=O)O)n2)cc1

- 1: C5-C6-C7-N8 1°; C10-C11-C12-C13 59°; C11-C12-C13-O14 -15°; C12-C13-O15-H25 178° | 0.00
- 2: C5-C6-C7-N8 -1°; C10-C11-C12-C13 66°; C11-C12-C13-O14 -17°; C12-C13-O15-H25 179° | 0.10
- 3: C5-C6-C7-N8 0°; C10-C11-C12-C13 -85°; C11-C12-C13-O14 14°; C12-C13-O15-H25 -179° | 0.54
- 4: C5-C6-C7-N8 8°; C10-C11-C12-C13 -132°; C11-C12-C13-O14 144°; C12-C13-O15-H25 8°; hydrogen bond O15-H···N16 1.81 Å | 1.01
- 5: C5-C6-C7-N8 -180°; C10-C11-C12-C13 126°; C11-C12-C13-O14 129°; C12-C13-O15-H25 -180° | 2.37

## CC(=O)CNS(=O)(=O)c1cccc(CN)c1

- 1: C1-C2-C4-N5 -165°; C2-C4-N5-S6 100°; C4-N5-S6-O7 59°; N5-S6-C9-C10 106°; C12-C13-C14-N15 -88° | 0.00
- 2: C1-C2-C4-N5 -164°; C2-C4-N5-S6 98°; C4-N5-S6-O7 58°; N5-S6-C9-C10 106°; C12-C13-C14-N15 -152° | 0.38
- 3: C1-C2-C4-N5 -166°; C2-C4-N5-S6 98°; C4-N5-S6-O7 -173°; N5-S6-C9-C10 97°; C12-C13-C14-N15 146° | 3.07
- 4: C1-C2-C4-N5 174°; C2-C4-N5-S6 155°; C4-N5-S6-O7 -156°; N5-S6-C9-C10 91°; C12-C13-C14-N15 -127° | 8.49
- 5: C1-C2-C4-N5 -176°; C2-C4-N5-S6 -149°; C4-N5-S6-O7 24°; N5-S6-C9-C10 107°; C12-C13-C14-N15 86° | 9.20

## COC(C[S@@](C)=O)(OC)c1ccc(F)cc1

- 1: C1-O2-C3-C4 -177°; O2-C3-C4-S5 176°; C3-C4-S5-C6 165°; O2-C3-O8-C9 -59°; O2-C3-C10-C11 -139° | 0.00
- 2: C1-O2-C3-C4 -61°; O2-C3-C4-S5 -76°; C3-C4-S5-C6 72°; O2-C3-O8-C9 59°; O2-C3-C10-C11 -171° | 7.09
- 3: C1-O2-C3-C4 178°; O2-C3-C4-S5 -37°; C3-C4-S5-C6 89°; O2-C3-O8-C9 62°; O2-C3-C10-C11 139° | 7.67
- 4: C1-O2-C3-C4 179°; O2-C3-C4-S5 -23°; C3-C4-S5-C6 175°; O2-C3-O8-C9 58°; O2-C3-C10-C11 139° | 11.18

## CC(=O)NCS(=O)(=O)[C@@H]1[C@@H]2SC[C@H]3O[C@@H](Cl)N[C@]132

- 1: C1-C2-N4-C5 -172°; C2-N4-C5-S6 93°; N4-C5-S6-O7 168°; C5-S6-C9-C10 162°; hydrogen bond N17-H···O3 2.04 Å | 0.00
- 2: C1-C2-N4-C5 -175°; C2-N4-C5-S6 99°; N4-C5-S6-O7 178°; C5-S6-C9-C10 -59° | 8.33
- 3: C1-C2-N4-C5 171°; C2-N4-C5-S6 -108°; N4-C5-S6-O7 73°; C5-S6-C9-C10 -61° | 22.07